Distorted molecules: calculated positions (Å) and forces (eV/Å, ±0.009); atoms in the order of the SMILES, hydrogens last

## CS(=O)(=O)C[C@H](O)[C@H](O)C1CCC1

Energy above the relaxed shape: 0.458 eV

29
positions, forces
C 3.046 -1.637 -0.735 0.007 -0.195 0.027
S 1.749 -1.648 -1.933 -1.706 -4.517 -0.282
O 2.233 -0.997 -3.113 -0.007 -0.113 -0.101
O 1.202 -3.135 -2.026 1.835 5.046 0.421
C 0.476 -0.641 -1.218 -0.199 -0.174 0.002
C -0.255 -1.304 -0.055 -0.055 -0.143 0.010
O -0.984 -2.437 -0.482 -0.100 0.197 0.130
C -1.293 -0.373 0.565 -0.014 -0.002 0.004
O -2.266 -0.025 -0.403 0.008 0.024 -0.006
C -0.735 0.894 1.173 -0.001 0.011 0.004
C -1.732 1.802 1.927 -0.017 0.003 0.008
C -0.970 3.027 1.381 -0.007 0.006 0.017
C -0.377 2.116 0.287 -0.001 -0.016 -0.032
H 3.838 -2.248 -1.161 0.001 -0.022 0.004
H 3.393 -0.616 -0.594 -0.058 0.019 -0.053
H 2.694 -2.073 0.195 -0.014 -0.020 0.003
H 0.949 0.295 -0.929 0.089 0.015 -0.003
H -0.215 -0.442 -2.038 0.008 -0.020 -0.005
H 0.462 -1.579 0.730 0.000 0.009 -0.009
H -0.401 -2.977 -1.032 0.176 -0.096 -0.130
H -1.766 -0.954 1.368 0.023 0.003 -0.014
H -2.592 -0.854 -0.766 0.004 -0.018 -0.001
H 0.104 0.635 1.825 0.003 -0.003 0.004
H -2.720 1.720 1.477 0.008 0.001 -0.004
H -1.810 1.681 3.005 0.008 0.002 -0.005
H -1.554 3.885 1.060 0.004 -0.004 0.000
H -0.202 3.359 2.079 0.000 0.002 -0.003
H 0.668 2.270 0.020 0.001 0.003 0.002
H -0.989 2.123 -0.614 0.006 0.002 0.012

## C=C(C)C=C=CCC1CCC1

Energy above the relaxed shape: 1.828 eV

27
positions, forces
C 1.550 1.416 -3.948 2.267 0.706 8.967
C 1.031 1.280 -2.632 -2.242 0.161 -4.423
C 1.697 1.562 -1.345 2.116 -2.191 -2.928
C -0.454 0.907 -2.607 3.101 0.395 1.890
C -1.045 0.692 -1.460 0.423 0.456 -1.859
C -1.652 0.563 -0.359 -1.910 -2.140 3.629
C -1.786 -0.760 0.510 3.443 0.961 -4.042
C -1.074 -0.652 1.767 0.074 -0.391 2.188
C -0.835 -1.978 2.633 -1.959 0.226 -0.820
C 0.465 -1.410 3.061 3.067 -2.164 -1.998
C 0.481 -0.505 1.792 -1.381 -1.219 -0.033
H 1.017 1.298 -4.742 -3.102 -0.839 -4.657
H 2.555 1.767 -3.947 0.674 0.092 -0.657
H 2.707 1.833 -1.635 0.381 -0.066 0.517
H 1.282 2.336 -0.854 -1.629 2.415 1.821
H 1.679 0.644 -0.800 0.175 -0.336 0.846
H -0.919 0.780 -3.519 -1.009 -0.328 -1.677
H -2.257 1.281 0.141 -0.072 1.338 -0.153
H -2.766 -1.050 0.540 -2.555 -0.610 0.406
H -1.232 -1.464 -0.121 -0.301 -0.519 0.114
H -1.618 0.127 2.354 0.826 -0.486 0.195
H -0.676 -2.858 1.996 -0.326 0.299 -0.027
H -1.605 -2.185 3.385 0.294 -0.136 -0.099
H 1.331 -2.167 3.119 -1.210 1.153 0.102
H 0.374 -0.940 3.973 0.082 1.518 1.769
H 0.846 0.464 1.871 0.809 1.758 0.171
H 0.885 -0.970 0.869 -0.038 -0.057 0.757

## CC(C)(C)CC=C=Cc1cccs1

Energy above the relaxed shape: 0.566 eV

29
positions, forces
C 2.447 -1.984 -0.639 1.394 0.877 -1.059
C 1.830 -1.326 0.544 -0.536 1.502 1.039
C 1.829 0.209 0.413 2.190 -1.100 0.618
C 2.559 -1.675 1.819 1.551 -0.916 -0.053
C 0.400 -1.780 0.738 -1.115 -0.317 -0.834
C -0.520 -1.509 -0.437 -1.461 1.316 0.137
C -1.590 -0.691 -0.383 3.721 -2.960 -0.278
C -2.622 0.060 -0.368 -1.355 2.197 0.015
C -2.624 1.501 -0.622 2.808 -0.704 -0.536
C -3.606 2.384 -0.628 -4.618 -0.004 1.122
C -3.293 3.719 -0.883 1.270 1.498 -0.939
C -1.945 3.857 -1.167 -0.297 0.061 0.200
S -1.144 2.339 -1.030 0.083 -0.007 -0.006
H 2.412 -3.057 -0.548 -0.133 -0.458 -0.199
H 3.524 -1.690 -0.717 -0.690 -0.284 0.156
H 2.005 -1.623 -1.587 -0.017 -0.461 0.417
H 1.385 0.494 -0.475 -1.376 0.733 -1.670
H 2.870 0.558 0.310 -0.185 -0.099 0.282
H 1.397 0.684 1.270 -0.411 0.278 0.367
H 2.571 -2.777 1.928 -0.039 0.421 0.194
H 3.636 -1.366 1.769 -0.878 -0.112 0.052
H 2.112 -1.234 2.704 -0.112 0.069 0.030
H -0.053 -1.350 1.618 0.046 0.285 0.359
H 0.390 -2.853 0.880 0.094 -0.456 0.152
H -0.297 -2.004 -1.383 -0.100 0.145 0.156
H -3.574 -0.312 -0.102 -0.926 -0.594 0.252
H -4.663 2.075 -0.370 1.291 0.336 -0.378
H -3.975 4.574 -0.967 0.163 -0.662 0.234
H -1.383 4.763 -1.429 -0.362 -0.586 0.171

## CC(=O)C[C@H](Br)C(F)(F)F

Energy above the relaxed shape: 0.271 eV

16
positions, forces
C -0.143 1.017 2.432 -0.001 -0.007 -0.015
C -0.676 0.742 1.055 -0.033 0.017 0.014
O -1.819 0.971 0.735 0.030 -0.013 -0.013
C 0.319 0.173 0.055 0.010 -0.009 0.032
C -0.375 -0.606 -1.040 0.391 -0.262 0.154
Br -1.054 -2.279 -0.340 -0.004 0.005 -0.009
C 0.547 -0.888 -2.209 1.779 -0.994 0.219
F 0.949 0.276 -2.743 0.172 -0.598 0.275
F -0.053 -1.580 -3.171 0.537 0.055 0.447
F 1.753 -1.620 -1.805 -2.890 1.783 -0.990
H -0.875 1.565 3.015 -0.002 0.004 -0.006
H 0.793 1.573 2.375 0.001 0.003 -0.003
H 0.078 0.065 2.917 0.000 -0.003 0.005
H 1.065 -0.441 0.557 -0.016 0.008 -0.034
H 0.842 1.028 -0.385 0.012 -0.003 0.001
H -1.240 -0.064 -1.411 0.013 0.013 -0.076

## CCC(=S)OCSC

Energy above the relaxed shape: 3.318 eV

18
positions, forces
C 0.362 -0.107 2.358 1.675 2.091 -1.599
C 0.603 -1.331 1.511 -5.480 -3.687 9.729
C 0.817 -1.142 0.243 0.852 2.082 -5.851
S 2.296 -1.070 -0.259 3.471 -0.259 -2.160
O -0.255 -0.713 -0.372 -1.442 -0.038 -4.073
C -0.122 -0.489 -1.896 4.855 4.378 5.328
S 0.539 1.329 -2.174 -2.860 -1.851 0.536
C -1.254 2.058 -1.673 3.212 1.780 -3.537
H 1.285 0.522 2.372 -0.083 -0.772 0.089
H -0.284 0.615 1.877 -1.087 -0.262 0.477
H 0.202 -0.419 3.345 -0.921 0.045 1.267
H 1.333 -1.833 2.102 0.750 -0.846 -0.438
H -0.437 -2.015 1.622 2.388 1.528 -0.150
H -1.002 -0.562 -2.263 -5.957 -0.329 -2.063
H 0.552 -1.107 -2.325 2.172 -2.068 -0.850
H -1.278 1.707 -0.702 -0.777 -0.384 1.864
H -0.910 3.181 -1.774 -1.574 -2.141 0.343
H -2.001 1.672 -2.424 0.807 0.733 1.087

## CCCC(=O)OC(=O)CN(C)C

Energy above the relaxed shape: 0.150 eV

27
positions, forces
C 1.039 1.996 -1.442 0.034 0.022 -0.023
C 0.406 1.200 -2.575 -0.023 0.002 0.025
C -0.632 0.206 -2.079 -0.023 0.004 0.013
C -0.038 -0.940 -1.317 -0.008 0.009 -0.013
O 1.120 -1.230 -1.237 0.009 -0.008 0.002
O -1.036 -1.737 -0.793 0.002 -0.003 0.012
C -0.788 -2.433 0.372 0.009 0.012 -0.026
O -1.309 -3.489 0.551 -0.009 -0.018 0.005
C 0.077 -1.713 1.386 0.009 -0.001 0.009
N -0.109 -0.279 1.333 -0.090 0.034 0.022
C 0.981 0.411 1.999 -3.005 0.869 1.614
C -1.395 0.101 1.895 0.005 -0.017 -0.024
H 1.560 1.338 -0.751 -0.006 0.002 -0.004
H 0.279 2.544 -0.883 -0.004 0.000 0.004
H 1.757 2.720 -1.828 -0.019 -0.020 0.011
H 1.177 0.663 -3.127 0.012 -0.004 -0.006
H -0.079 1.878 -3.277 0.008 0.000 -0.004
H -1.368 0.685 -1.430 0.017 -0.006 -0.009
H -1.194 -0.232 -2.907 0.001 -0.002 0.000
H -0.162 -2.150 2.363 -0.006 0.003 0.005
H 1.113 -1.948 1.150 0.013 -0.007 -0.003
H 1.054 0.154 3.065 -0.068 0.024 0.019
H 0.832 1.486 1.916 -0.061 0.002 0.035
H 1.846 0.176 1.552 3.219 -0.896 -1.674
H -1.534 1.174 1.784 0.002 0.010 0.004
H -1.474 -0.154 2.962 -0.001 -0.006 0.002
H -2.197 -0.405 1.359 -0.013 -0.007 0.004